# Computed enthalpies of homolysis of C=CCSCC(C)(C)C (gas phase, 298.15 K, from a machine-learned potential, ±2 kJ/mol)

bond: radicals formed, enthalpy of homolysis (kJ/mol)
C-H: [CH]=CCSCC(C)(C)C + [H] (hydrogen atom), 465.8
C-H: C=[C]CSCC(C)(C)C + [H] (hydrogen atom), 451.6
C-H: [CH2]C(C)(C)CSCC=C + [H] (hydrogen atom), 427.8
C-C: [CH]=C (vinyl radical) + [CH2]SCC(C)(C)C, 393.0
C-H: C=CCS[CH]C(C)(C)C + [H] (hydrogen atom), 392.3
C-C: C=CCSC[C](C)C + [CH3] (methyl radical), 358.5
C-H: C=C[CH]SCC(C)(C)C + [H] (hydrogen atom), 342.1
C-C: [CH2]SCC=C + C[C](C)C (tert-butyl radical), 334.0
C-S: C=CC[S] + [CH2]C(C)(C)C, 316.1
C-S: [CH2]C=C (allyl radical) + CC(C)(C)C[S], 247.7